Heats of reaction (computed, isolated molecules, 298.15 K, ±0.6 kcal/mol):

reaction	type	ΔH (kcal/mol)	Gibbs energy of reaction (kcal/mol)
NCC1C=C1B(O)O + hydrogen chloride, Cl ⇌ NCC1C(Cl)C1B(O)O	addition of hydrogen chloride to the C=C bond	-30.1	-19.8
NCC1C=C1B(O)O + hydrogen bromide, Br ⇌ NCC1CC1(Br)B(O)O	addition of hydrogen bromide to the C=C bond	-34.5	-23.8
NCC1C=C1B(O)O + water, O ⇌ NCC1CC1(O)B(O)O	addition of water to the C=C bond	-29.2	-17.4
NCC1C=C1B(O)O + hydrogen bromide, Br ⇌ NCC1C(Br)C1B(O)O	addition of hydrogen bromide to the C=C bond	-34.2	-23.0
NCC1C=C1B(O)O + hydrogen, [H][H] ⇌ NCC1CC1B(O)O	hydrogenation of the C=C bond	-45.7	-37.5
NCC1C=C1B(O)O + water, O ⇌ NCC1C(O)C1B(O)O	addition of water to the C=C bond	-27.7	-16.5
NCC1C=C1B(O)O + hydrogen chloride, Cl ⇌ NCC1CC1(Cl)B(O)O	addition of hydrogen chloride to the C=C bond	-32.6	-21.9
NCC1C=C1B(O)O + methane, C ⇌ CC1C=C1B(O)O + methylamine, CN	exchange of groups with methane	10.8	7.4
NCC1C=C1C(=O)O + water, O ⇌ NCC1C(O)C1C(=O)O	addition of water to the C=C bond	-36.3	-24.8
NCC1C=C1C(=O)O + hydrogen, [H][H] ⇌ NCC1CC1C(=O)O	hydrogenation of the C=C bond	-55.5	-47.2
NCC1C=C1C(=O)O + methanol, CO ⇌ COC(=O)C1=CC1CN + water, O	esterification with methanol	-2.5	-2.3
NCC1C=C1C(=O)O + hydrogen chloride, Cl ⇌ NCC1CC1(Cl)C(=O)O	addition of hydrogen chloride to the C=C bond	-35.0	-24.3
NCC1C=C1C(=O)O + methane, C ⇌ CC1C=C1C(=O)O + methylamine, CN	exchange of groups with methane	8.1	4.8
NCC1C=C1C(=O)O ⇌ NCC1C=C1 + carbon dioxide, O=C=O	loss of carbon dioxide	-3.3	-14.8
NCC1C=C1C(=O)O + hydrogen bromide, Br ⇌ NCC1C(Br)C1C(=O)O	addition of hydrogen bromide to the C=C bond	-40.2	-29.8
NCC1C=C1C(=O)O + methylamine, CN ⇌ CNC(=O)C1=CC1CN + water, O	condensation of the acid with methylamine	-6.4	-7.1
NCC1C=C1C=O + hydrogen peroxide, OO ⇌ NCC1C=C1C(=O)O + water, O	oxidation of the C(=O)-H group with hydrogen peroxide	-89.2	-86.7
NCC1C=C1C=O + hydrogen bromide, Br ⇌ NCC1C(Br)C1C=O	addition of hydrogen bromide to the C=C bond	-40.1	-28.6
NCC1C=C1C=O + hydrogen, [H][H] ⇌ NCC1CC1C=O	hydrogenation of the C=C bond	-56.2	-46.8
NCC1C=C1C=O + methane, C ⇌ CC1C=C1C=O + methylamine, CN	exchange of groups with methane	5.3	3.2
NCC1C=C1C=O + methanol, CO ⇌ COC(O)C1=CC1CN	addition of methanol to the carbonyl group	-14.5	-0.6
NCC1C=C1C=O + methylamine, CN ⇌ CN=CC1=CC1CN + water, O	imine formation with methylamine	-7.8	-6.1
NCC1C=C1C=O + chlorine, ClCl ⇌ NCC1(Cl)C=C1C=O + hydrogen chloride, Cl	chlorination of a saturated carbon	-33.2	-32.6
NCC1C=C1C=O + hydrogen cyanide, C#N ⇌ N#CC(O)C1=CC1CN	addition of hydrogen cyanide to the carbonyl group	-15.7	-3.5
NCC1C=C1CO + methane, C ⇌ CC1C=C1CO + methylamine, CN	exchange of groups with methane	8.5	5.4
NCC1C=C1CO + hydrogen chloride, Cl ⇌ NCC1C(Cl)C1CO	addition of hydrogen chloride to the C=C bond	-33.5	-23.2
NCC1C=C1CO + hydrogen bromide, Br ⇌ NCC1C(Br)C1CO	addition of hydrogen bromide to the C=C bond	-38.4	-26.8
NCC1C=C1CO + water, O ⇌ NCC1CC1(O)CO	addition of water to the C=C bond	-35.2	-23.1
NCC1C=C1CO + chlorine, ClCl ⇌ NC(Cl)C1C=C1CO + hydrogen chloride, Cl	chlorination of a saturated carbon	-35.3	-35.0
NCC1C=C1CO + bromine, BrBr ⇌ NCC1C(Br)C1(Br)CO	addition of bromine to the C=C bond	-47.2	-35.0
NCC1C=C1CO + water, O ⇌ NCC1C(O)C1CO	addition of water to the C=C bond	-31.6	-19.6
NCC1C=C1CO + methane, C ⇌ CC1=CC1CN + methanol, CO	exchange of groups with methane	7.6	4.5
NCC1C=C1c1ccncc1 + water, O ⇌ NCC1C(O)C1c1ccncc1	addition of water to the C=C bond	-30.5	-18.0
NCC1C=C1c1ccncc1 + nitric acid, O[N+](=O)[O-] ⇌ NCC1C=C1c1ccnc([N+](=O)[O-])c1 + water, O	nitration of the aromatic ring with nitric acid	-29.0	-27.4
NCC1C=C1c1ccncc1 + chlorine, ClCl ⇌ NC(Cl)C1C=C1c1ccncc1 + hydrogen chloride, Cl	chlorination of a saturated carbon	-37.6	-36.6
NCC1C=C1c1ccncc1 + methane, C ⇌ CC1C=C1c1ccncc1 + methylamine, CN	exchange of groups with methane	5.0	2.9
NCC1C=C1c1ccncc1 + hydrogen chloride, Cl ⇌ NCC1CC1(Cl)c1ccncc1	addition of hydrogen chloride to the C=C bond	-34.5	-22.8
NCC1C=C1c1ccncc1 + chlorine, ClCl ⇌ NCC1C=C1c1ccnc(Cl)c1 + hydrogen chloride, Cl	chlorination of the aromatic ring	-30.8	-30.2
NCC1C=C1c1ccncc1 + hydrogen bromide, Br ⇌ NCC1CC1(Br)c1ccncc1	addition of hydrogen bromide to the C=C bond	-36.6	-24.8
NCC1C=C1c1ccncc1 + hydrogen chloride, Cl ⇌ NCC1C(Cl)C1c1ccncc1	addition of hydrogen chloride to the C=C bond	-33.5	-21.9
Nc1ccc(C2C=C2S)cc1 + water, O ⇌ Nc1ccc(C2C(O)C2S)cc1	addition of water to the C=C bond	-28.6	-16.6
Nc1ccc(C2C=C2S)cc1 + hydrogen chloride, Cl ⇌ Nc1ccc(C2CC2(S)Cl)cc1	addition of hydrogen chloride to the C=C bond	-32.3	-20.7
Nc1ccc(C2C=C2S)cc1 + hydrogen bromide, Br ⇌ Nc1ccc(C2C(S)C2Br)cc1	addition of hydrogen bromide to the C=C bond	-33.8	-22.2
Nc1ccc(C2C=C2S)cc1 + hydrogen bromide, Br ⇌ Nc1ccc(C2CC2(S)Br)cc1	addition of hydrogen bromide to the C=C bond	-34.1	-22.4
Nc1ccc(C2C=C2S)cc1 + nitric acid, O[N+](=O)[O-] ⇌ Nc1ccc(C2C=C2S)cc1[N+](=O)[O-] + water, O	nitration of the aromatic ring with nitric acid	-32.6	-30.6
Nc1ccc(C2C=C2S)cc1 + nitric acid, O[N+](=O)[O-] ⇌ Nc1ccc(C2C=C2S)c([N+](=O)[O-])c1 + water, O	nitration of the aromatic ring with nitric acid	-28.4	-26.1
Nc1ccc(C2C=C2S)cc1 + bromine, BrBr ⇌ Nc1ccc(C2C(Br)C2(S)Br)cc1	addition of bromine to the C=C bond	-42.1	-29.9
Nc1ccc(C2C=C2S)cc1 + hydrogen chloride, Cl ⇌ Nc1ccc(C2C(S)C2Cl)cc1	addition of hydrogen chloride to the C=C bond	-31.8	-20.4
O=C(O)C1=CC1 + hydrogen bromide, Br ⇌ O=C(O)C1CC1Br	addition of hydrogen bromide to the C=C bond	-43.5	-32.0
O=C(O)C1=CC1 + hydrogen chloride, Cl ⇌ O=C(O)C1(Cl)CC1	addition of hydrogen chloride to the C=C bond	-39.7	-27.8
O=C(O)C1=CC1 + methanol, CO ⇌ COC(=O)C1=CC1 + water, O	esterification with methanol	-5.1	-4.0
O=C(O)C1=CC1 + hydrogen, [H][H] ⇌ carboxycyclopropane, O=C(O)C1CC1	hydrogenation of the C=C bond	-59.1	-49.4
O=C(O)C1=CC1 + methylamine, CN ⇌ CNC(=O)C1=CC1 + water, O	condensation of the acid with methylamine	-8.8	-8.4
O=C(O)C1=CC1 + water, O ⇌ O=C(O)C1(O)CC1	addition of water to the C=C bond	-39.3	-27.1
O=C(O)C1=CC1 + hydrogen bromide, Br ⇌ O=C(O)C1(Br)CC1	addition of hydrogen bromide to the C=C bond	-41.1	-29.2
O=C(O)C1=CC1 + bromine, BrBr ⇌ O=C(O)C1(Br)CC1Br	addition of bromine to the C=C bond	-47.2	-35.0
O=C(O)CC1=CC1 + methane, C ⇌ acetic acid, CC(=O)O + CC1=CC1	exchange of groups with methane	0.2	-2.0
O=C(O)CC1=CC1 + hydrogen bromide, Br ⇌ O=C(O)CC1CC1Br	addition of hydrogen bromide to the C=C bond	-39.1	-27.3
O=C(O)CC1=CC1 + methane, C ⇌ CCC1=CC1 + formic acid, O=CO	exchange of groups with methane	7.6	5.9
O=C(O)CC1=CC1 + methanol, CO ⇌ COC(=O)CC1=CC1 + water, O	esterification with methanol	-4.9	-3.7
O=C(O)CC1=CC1 + chlorine, ClCl ⇌ O=C(O)C(Cl)C1=CC1 + hydrogen chloride, Cl	chlorination of a saturated carbon	-23.2	-22.7
O=C(O)CC1=CC1 ⇌ CC1=CC1 + carbon dioxide, O=C=O	loss of carbon dioxide	-8.8	-19.1
O=C(O)CC1=CC1 + water, O ⇌ O=C(O)CC1CC1O	addition of water to the C=C bond	-35.0	-22.1
O=C(O)CC1=CC1 + hydrogen chloride, Cl ⇌ O=C(O)CC1(Cl)CC1	addition of hydrogen chloride to the C=C bond	-37.9	-26.1
O=C(O)CC1=CC1C1CO1 + hydrogen, [H][H] ⇌ O=C(O)CC1CC1C1CO1	hydrogenation of the C=C bond	-53.5	-45.0
O=C(O)CC1=CC1C1CO1 + water, O ⇌ O=C(O)CC1=CC1C(O)CO	opening of the epoxide with water	-24.6	-14.2
O=C(O)CC1=CC1C1CO1 + hydrogen bromide, Br ⇌ O=C(O)CC1(Br)CC1C1CO1	addition of hydrogen bromide to the C=C bond	-38.4	-27.6
O=C(O)CC1=CC1C1CO1 + chlorine, ClCl ⇌ O=C(O)C(Cl)C1=CC1C1CO1 + hydrogen chloride, Cl	chlorination of a saturated carbon	-23.0	-22.8
O=C(O)CC1=CC1C1CO1 + methane, C ⇌ CCC1=CC1C1CO1 + formic acid, O=CO	exchange of groups with methane	7.9	4.5
O=C(O)CC1=CC1C1CO1 + methane, C ⇌ acetic acid, CC(=O)O + CC1=CC1C1CO1	exchange of groups with methane	0.5	-3.5
O=C(O)CC1=CC1C1CO1 + water, O ⇌ O=C(O)CC1C(O)C1C1CO1	addition of water to the C=C bond	-32.7	-21.8
O=C(O)CC1=CC1C1CO1 + hydrogen chloride, Cl ⇌ O=C(O)CC1C(Cl)C1C1CO1	addition of hydrogen chloride to the C=C bond	-34.5	-24.4
O=CC1=CC1Cl + hydrogen peroxide, OO ⇌ O=C(O)C1=CC1Cl + water, O	oxidation of the C(=O)-H group with hydrogen peroxide	-86.8	-85.4
O=CC1=CC1Cl + hydrogen bromide, Br ⇌ O=CC1(Br)CC1Cl	addition of hydrogen bromide to the C=C bond	-36.4	-24.7
O=CC1=CC1Cl + methanol, CO ⇌ COC(O)C1=CC1Cl	addition of methanol to the carbonyl group	-13.1	-0.4
O=CC1=CC1Cl + water, O ⇌ O=CC1=CC1O + hydrogen chloride, Cl	exchange of chlorine for hydroxyl	3.3	3.7
O=CC1=CC1Cl + hydrogen bromide, Br ⇌ O=CC1C(Cl)C1Br	addition of hydrogen bromide to the C=C bond	-35.4	-23.9
O=CC1=CC1Cl + water, O ⇌ O=CC1C(O)C1Cl	addition of water to the C=C bond	-33.2	-20.5
O=CC1=CC1Cl + hydrogen cyanide, C#N ⇌ N#CC(O)C1=CC1Cl	addition of hydrogen cyanide to the carbonyl group	-12.4	-1.5
O=CC1=CC1Cl + water, O ⇌ OC(O)C1=CC1Cl	hydration of the carbonyl group	-8.1	3.2
O=CC1=CC1c1cccs1 + methanol, CO ⇌ COC(O)C1=CC1c1cccs1	addition of methanol to the carbonyl group	-12.1	0.9
O=CC1=CC1c1cccs1 + water, O ⇌ O=CC1(O)CC1c1cccs1	addition of water to the C=C bond	-38.5	-26.1
O=CC1=CC1c1cccs1 + hydrogen cyanide, C#N ⇌ N#CC(O)C1=CC1c1cccs1	addition of hydrogen cyanide to the carbonyl group	-12.4	-1.0
O=CC1=CC1c1cccs1 + hydrogen peroxide, OO ⇌ O=C(O)C1=CC1c1cccs1 + water, O	oxidation of the C(=O)-H group with hydrogen peroxide	-86.8	-85.3
O=CC1=CC1c1cccs1 + methane, C ⇌ formaldehyde, C=O + CC1=CC1c1cccs1	exchange of groups with methane	5.9	4.6
O=CC1=CC1c1cccs1 + chlorine, ClCl ⇌ O=CC1=CC1c1ccc(Cl)s1 + hydrogen chloride, Cl	chlorination of the aromatic ring	-25.5	-25.0
O=CC1=CC1c1cccs1 + nitric acid, O[N+](=O)[O-] ⇌ O=CC1=CC1c1sccc1[N+](=O)[O-] + water, O	nitration of the aromatic ring with nitric acid	-29.1	-27.5
O=CC1=CC1c1cccs1 + nitric acid, O[N+](=O)[O-] ⇌ O=CC1=CC1c1cc([N+](=O)[O-])cs1 + water, O	nitration of the aromatic ring with nitric acid	-29.5	-28.0
O=CC1C=C1C(=O)O + methanol, CO ⇌ COC(O)C1C=C1C(=O)O	addition of methanol to the carbonyl group	-11.1	2.2
O=CC1C=C1C(=O)O + hydrogen bromide, Br ⇌ O=CC1CC1(Br)C(=O)O	addition of hydrogen bromide to the C=C bond	-36.2	-24.6
O=CC1C=C1C(=O)O + water, O ⇌ O=CC1CC1(O)C(=O)O	addition of water to the C=C bond	-39.4	-26.3
O=CC1C=C1C(=O)O + hydrogen bromide, Br ⇌ O=CC1C(Br)C1C(=O)O	addition of hydrogen bromide to the C=C bond	-39.6	-28.1
O=CC1C=C1C(=O)O + hydrogen cyanide, C#N ⇌ N#CC(O)C1C=C1C(=O)O	addition of hydrogen cyanide to the carbonyl group	-12.3	-1.0
O=CC1C=C1C(=O)O + methylamine, CN ⇌ CN=CC1C=C1C(=O)O + water, O	imine formation with methylamine	-7.4	-5.0
O=CC1C=C1C(=O)O + hydrogen chloride, Cl ⇌ O=CC1C(Cl)C1C(=O)O	addition of hydrogen chloride to the C=C bond	-37.8	-26.4
O=CC1C=C1C(=O)O + hydroxylamine, NO ⇌ O=C(O)C1=CC1C=NO + water, O	oxime formation	-12.0	-10.6